Computed reaction thermochemistry (isolated molecules, 298.15 K, machine-learned potential, ±0.6 kcal/mol)

reaction: reaction enthalpy (kcal/mol); ΔG (kcal/mol); log10 K
CCOc1c[nH]nn1 + C ⇌ CC + COc1c[nH]nn1: 5.9; 5.2; -3.8